## Computed bonds broken and formed (gas phase, 298.15 K, bond dissociation enthalpies in kJ/mol, machine-learned potential, ±2 kJ/mol)

COCNCNC(C)=O + Br -> COCNCBr + CC(N)=O: ΔH 2 kJ/mol
  broken: C-N in COCNCNC(C)=O 391, Br-H in Br 365
  formed: C-Br in COCNCBr 287, N-H in CC(N)=O 467